## Computed enthalpies of homolysis (gas phase, 298.15 K, machine-learned potential, ±2 kJ/mol)

### CC(=O)NC(C)=NO

bond,radicals formed,enthalpy of homolysis (kJ/mol)
N-O,CC(=[N])NC(C)=O + [OH],277.6
C-N,C[C]=O + CC([NH])=NO,344.1
C-C,[CH3] + CC(=NO)N[C]=O,367.8
O-H,CC(=O)NC(C)=N[O] + [H],376.6
C-H,[CH2]C(=NO)NC(C)=O + [H],382.8
C-H,[CH2]C(=O)NC(C)=NO + [H],410.5
N-H,CC(=O)[N]C(C)=NO + [H],414.6
C-C,CC(=O)N[C]=NO + [CH3],428.2
C-N,CC([NH])=O + C[C]=NO,448.0

### CC(=O)NC(C[SiH3])=NO

bond,radicals formed,enthalpy of homolysis (kJ/mol)
N-O,CC(=O)NC(=[N])C[SiH3] + [OH],279.9
C-Si,[CH2]C(=NO)NC(C)=O + [SiH3],321.3
C-N,C[C]=O + [NH]C(C[SiH3])=NO,346.5
C-C,[CH3] + O=[C]NC(C[SiH3])=NO,372.5
C-H,CC(=O)NC([CH][SiH3])=NO + [H],373.0
O-H,CC(=O)NC(C[SiH3])=N[O] + [H],377.5
Si-H,CC(=O)NC(C[SiH2])=NO + [H],387.9
C-H,[CH2]C(=O)NC(C[SiH3])=NO + [H],410.8
N-H,CC(=O)[N]C(C[SiH3])=NO + [H],412.7
C-C,CC(=O)N[C]=NO + [CH2][SiH3],419.8
C-N,CC([NH])=O + ON=[C]C[SiH3],446.5